Calculated bond dissociation enthalpies (isolated molecules, 298.15 K, ±1.8 kJ/mol):

CC#CCC(=NO)C1CCC1:

bond: radicals formed | bond dissociation enthalpy (kJ/mol)
- N-O: CC#CCC(=[N])C1CCC1 + [OH] (hydroxyl radical) | 259
- C-H: CC#C[CH]C(=NO)C1CCC1 + [H] (hydrogen atom) | 334
- C-C: [CH2]C#CC + ON=[C]C1CCC1 | 351
- O-H: CC#CCC(=N[O])C1CCC1 + [H] (hydrogen atom) | 356
- C-H: CC#CCC(=NO)[C]1CCC1 + [H] (hydrogen atom) | 365
- C-H: [CH2]C#CCC(=NO)C1CCC1 + [H] (hydrogen atom) | 380
- C-C: CC#CC[C]=NO + [CH]1CCC1 | 417
- C-H: CC#CCC(=NO)C1C[CH]C1 + [H] (hydrogen atom) | 419
- C-H: CC#CCC(=NO)C1[CH]CC1 + [H] (hydrogen atom) | 422
- C-C: [C]#CC + [CH2]C(=NO)C1CCC1 | 465
- C-C: [CH3] (methyl radical) + [C]#CCC(=NO)C1CCC1 | 527

CC#CCC=NO:

- N-O: CC#CCC=[N] + [OH] (hydroxyl radical) | 260
- C-H: CC#C[CH]C=NO + [H] (hydrogen atom) | 330
- O-H: CC#CCC=N[O] + [H] (hydrogen atom) | 354
- C-C: [CH2]C#CC + [CH]=NO | 355
- C-H: [CH2]C#CCC=NO + [H] (hydrogen atom) | 382
- C-H: CC#CC[C]=NO + [H] (hydrogen atom) | 444
- C-C: [C]#CC + [CH2]C=NO | 456
- C-C: [CH3] (methyl radical) + [C]#CCC=NO | 527

CC(=NO)C(=O)O:

- N-O: CC(=[N])C(=O)O + [OH] (hydroxyl radical) | 271
- O-H: CC(=N[O])C(=O)O + [H] (hydrogen atom) | 359
- C-H: [CH2]C(=NO)C(=O)O + [H] (hydrogen atom) | 376
- C-C: C[C]=NO + O=[C]O | 405
- C-C: [CH3] (methyl radical) + O=C(O)[C]=NO | 428
- C-O: CC([C]=O)=NO + [OH] (hydroxyl radical) | 459
- O-H: CC(=NO)C([O])=O + [H] (hydrogen atom) | 465

CC(=NO)C(C)C:

- N-O: CC(=[N])C(C)C + [OH] (hydroxyl radical) | 260
- C-C: C[CH]C(C)=NO + [CH3] (methyl radical) | 314
- O-H: CC(=N[O])C(C)C + [H] (hydrogen atom) | 356
- C-H: C[C](C)C(C)=NO + [H] (hydrogen atom) | 358
- C-H: [CH2]C(=NO)C(C)C + [H] (hydrogen atom) | 377
- C-C: C[C]=NO + C[CH]C (isopropyl radical) | 395
- C-C: [CH3] (methyl radical) + CC(C)[C]=NO | 405
- C-H: [CH2]C(C)C(C)=NO + [H] (hydrogen atom) | 426

CC(=NO)C(F)F:

- N-O: CC(=[N])C(F)F + [OH] (hydroxyl radical) | 269
- O-H: CC(=N[O])C(F)F + [H] (hydrogen atom) | 359
- C-H: [CH2]C(=NO)C(F)F + [H] (hydrogen atom) | 379
- C-H: CC(=NO)[C](F)F + [H] (hydrogen atom) | 395
- C-C: C[C]=NO + F[CH]F | 414
- C-C: [CH3] (methyl radical) + ON=[C]C(F)F | 428
- C-F: CC([CH]F)=NO + [F] (fluorine atom) | 450

CC(=NO)C1CC1:

- N-O: CC(=[N])C1CC1 + [OH] (hydroxyl radical) | 262
- O-H: CC(=N[O])C1CC1 + [H] (hydrogen atom) | 357
- C-H: [CH2]C(=NO)C1CC1 + [H] (hydrogen atom) | 377
- C-C: [CH3] (methyl radical) + ON=[C]C1CC1 | 405
- C-H: CC(=NO)[C]1CC1 + [H] (hydrogen atom) | 407
- C-C: C[C]=NO + [CH]1CC1 | 443
- C-H: CC(=NO)C1[CH]C1 + [H] (hydrogen atom) | 454

CC(=NO)C1CCC1:

- N-O: CC(=[N])C1CCC1 + [OH] (hydroxyl radical) | 261
- O-H: CC(=N[O])C1CCC1 + [H] (hydrogen atom) | 356
- C-H: CC(=NO)[C]1CCC1 + [H] (hydrogen atom) | 358
- C-H: [CH2]C(=NO)C1CCC1 + [H] (hydrogen atom) | 374
- C-C: [CH3] (methyl radical) + ON=[C]C1CCC1 | 404
- C-C: C[C]=NO + [CH]1CCC1 | 406
- C-H: CC(=NO)C1C[CH]C1 + [H] (hydrogen atom) | 418
- C-H: CC(=NO)C1[CH]CC1 + [H] (hydrogen atom) | 419

CC(=NO)P(C)C:

- N-O: CC(=[N])P(C)C + [OH] (hydroxyl radical) | 246
- C-P: C[P]C(C)=NO + [CH3] (methyl radical) | 295
- C-P: C[C]=NO + C[P]C | 326
- O-H: CC(=N[O])P(C)C + [H] (hydrogen atom) | 348
- C-H: [CH2]C(=NO)P(C)C + [H] (hydrogen atom) | 377
- C-C: [CH3] (methyl radical) + CP(C)[C]=NO | 382
- C-H: [CH2]P(C)C(C)=NO + [H] (hydrogen atom) | 409